Vibrations (computed, isolated molecules, harmonic)

Nc1ccc(C#CO)cc1C[C@H](O)c1ccccc1, C16H15NO2:

Vibrational wavenumbers, cm⁻¹: 23, 47, 57, 67, 71, 86, 102, 137, 196, 220, 232, 259, 309, 334, 344, 365, 376, 384, 392, 409, 419, 433, 467, 487, 517, 555, 562, 603, 626, 660, 689, 709, 712, 746, 766, 772, 834, 848, 861, 895, 919, 932, 948, 966, 987, 988, 1006, 1018, 1049, 1074, 1080, 1095, 1113, 1163, 1173, 1187, 1199, 1204, 1225, 1249, 1260, 1301, 1311, 1324, 1342, 1346, 1355, 1366, 1378, 1428, 1451, 1486, 1490, 1532, 1550, 1620, 1632, 1652, 1653, 1676, 2351, 3045, 3063, 3098, 3163, 3170, 3172, 3182, 3191, 3200, 3202, 3208, 3544, 3642, 3777, 3811
Zero-point energy: 171.7 kcal/mol
Entropy at 298.15 K (vibrations below 60 cm^-1 counted as 60): 563.2 J/(mol K)
Rotational constants (GHz): 0.792, 0.200, 0.187

Nc1ccc(C(=O)C(F)F)nn1, C6H5F2N3O:

Vibrational wavenumbers, cm⁻¹: 45, 62, 98, 127, 217, 277, 311, 322, 362, 388, 404, 472, 475, 556, 570, 634, 664, 718, 790, 853, 856, 890, 994, 1008, 1045, 1078, 1118, 1139, 1186, 1218, 1293, 1342, 1378, 1405, 1442, 1492, 1602, 1626, 1658, 1777, 3141, 3196, 3221, 3595, 3722
Zero-point energy: 72.6 kcal/mol
Entropy at 298.15 K (vibrations below 60 cm^-1 counted as 60): 425.1 J/(mol K)
Rotational constants (GHz): 2.448, 0.512, 0.446